Elephant cut from gallium nitride, Ga27N27, heated, 1.5 ps at each temperature, computed

| temperature (K) | bonds left from before heating | pieces | outcome |
| --- | --- | --- | --- |
| 300 | 95% | 1 | holds its shape |
| 700 | 95% | 1 | holds its shape |
| 1100 | 86% | 1 | bends but holds |
| 1600 | 84% | 2 | loses a piece |
| 2200 | 80% | 2 | loses a piece |

Pieces at the end of 1600 K: Ga27N25 and N2 (nitrogen)

Relaxed (Å):
Ga (-4.38, -1.17, 2.23); Ga (-5.45, 2.19, 0.35); N (-4.56, -1.86, 0.61); N (-5.98, 0.91, -0.98); N (-3.59, -0.05, 3.37); N (-5.96, 2.41, 2.17); Ga (-4.33, 1.49, -5.48); Ga (-5.08, -0.67, -0.85); Ga (-4.97, 2.04, -2.19); Ga (-4.36, 1.58, 2.69); N (-3.47, -1.12, -1.79); N (-4.04, 1.38, -3.64); N (-3.18, 1.76, 1.26); N (-4.47, 3.29, -0.89); Ga (-2.77, -1.55, -0.12); Ga (-2.82, 0.42, -2.59); Ga (-2.00, 0.45, 2.11); Ga (-2.73, 2.83, -0.26); N (-1.32, -0.86, 0.81); N (-1.65, 1.46, -1.57); N (-0.79, 1.73, 2.86); N (-0.98, 3.68, -0.07); Ga (-0.53, 0.22, -0.55); Ga (-0.31, 2.83, -1.61); Ga (-0.30, 2.59, 1.29); N (0.39, -0.85, -1.88); N (0.93, 1.30, 0.47); N (1.35, 2.37, -2.28); Ga (1.13, -2.10, -0.65); Ga (1.53, 0.47, -2.47); Ga (1.90, 0.03, 1.51); Ga (2.34, 2.06, -0.66); N (2.48, -1.48, 0.56); N (3.31, 0.45, -1.78); N (2.76, 0.92, 2.92); N (3.89, 2.55, 0.27); Ga (3.89, -0.83, -0.47); Ga (4.84, 1.46, -2.12); Ga (4.12, 1.77, 1.97); N (5.71, -1.00, -0.26); N (6.33, 0.75, -2.96); N (5.94, 1.42, 2.10); N (5.08, 2.55, -0.58); Ga (6.55, -0.48, 1.32); Ga (6.92, -0.03, -1.38); Ga (7.38, 1.11, 3.42); Ga (7.26, 1.22, -4.53); Ga (6.60, 2.08, 0.41); N (7.97, -0.48, 2.49); N (7.97, 0.91, -0.14); N (8.36, 2.31, 4.38); Ga (9.19, 0.52, 1.32); Ga (9.83, 1.99, 3.40); N (10.62, 1.50, 1.87)

* * *

Giraffe cut from lithium fluoride, Li31F31, heated, 1.5 ps at each temperature

| temperature (K) | bonds left from before heating | pieces | outcome |
| --- | --- | --- | --- |
| 300 | 98% | 1 | holds its shape |
| 700 | 86% | 1 | bends but holds |
| 1100 | 71% | 1 | rearranges |
| 1600 | 48% | 1 | loses its order |
| 2200 | 34% | 1 | loses its order |